# Bond strengths, computed (isolated molecules, 298.15 K, some bonds left out, from a machine-learned potential, ±0.5 kcal/mol)

## CC(=O)c1cscc1C=O

bond,radicals formed,bond dissociation enthalpy (kcal/mol)
C-H,CC(=O)c1cs[c]c1C=O + hydrogen atom ([H]),119.7
C-H,CC(=O)c1[c]scc1C=O + hydrogen atom ([H]),117.1
C-C,acetyl radical (C[C]=O) + O=Cc1[c]csc1,99.8
C-C,CC(=O)c1[c]csc1 + formyl radical ([CH]=O),99.3
C-H,[CH2]C(=O)c1cscc1C=O + hydrogen atom ([H]),96.7
C-H,CC(=O)c1cscc1[C]=O + hydrogen atom ([H]),91.4
C-C,methyl radical ([CH3]) + O=[C]c1cscc1C=O,85.2

## Nc1cc(C=O)on1

bond,radicals formed,bond dissociation enthalpy (kcal/mol)
C-H,Nc1[c]c(C=O)on1 + hydrogen atom ([H]),122.2
C-N,amino radical ([NH2]) + O=Cc1c[c]no1,111.2
C-C,Nc1c[c]on1 + formyl radical ([CH]=O),101.9
N-H,[NH]c1cc(C=O)on1 + hydrogen atom ([H]),96.0
C-H,Nc1cc([C]=O)on1 + hydrogen atom ([H]),92.5

## C=CC[SiH2]OCCOC

bond,radicals formed,bond dissociation enthalpy (kcal/mol)
O-Si,C=CC[SiH2] + COCC[O],117.1
C-H,[CH]=CC[SiH2]OCCOC + hydrogen atom ([H]),111.2
C-H,C=[C]C[SiH2]OCCOC + hydrogen atom ([H]),107.2
C-C,vinyl radical ([CH]=C) + [CH2][SiH2]OCCOC,99.1
C-O,C=CC[SiH2][O] + [CH2]COC,98.0
C-H,[CH2]OCCO[SiH2]CC=C + hydrogen atom ([H]),96.9
C-H,C=CC[SiH2]O[CH]COC + hydrogen atom ([H]),96.2
C-H,C=CC[SiH2]OC[CH]OC + hydrogen atom ([H]),95.4
Si-H,C=CC[SiH]OCCOC + hydrogen atom ([H]),93.1
C-O,[CH2]CO[SiH2]CC=C + methoxy radical (C[O]),87.6
C-H,C=C[CH][SiH2]OCCOC + hydrogen atom ([H]),85.9
C-C,[CH2]O[SiH2]CC=C + [CH2]OC,85.5
C-O,C=CC[SiH2]OCC[O] + methyl radical ([CH3]),84.9
C-Si,allyl radical ([CH2]C=C) + COCCO[SiH2],75.8

## OCc1ccc(O)o1

bond,radicals formed,bond dissociation enthalpy (kcal/mol)
C-H,OCc1c[c]c(O)o1 + hydrogen atom ([H]),121.3
C-H,OCc1[c]cc(O)o1 + hydrogen atom ([H]),119.7
C-O,OCc1cc[c]o1 + hydroxyl radical ([OH]),117.8
O-H,[O]Cc1ccc(O)o1 + hydrogen atom ([H]),106.2
C-H,O[CH]c1ccc(O)o1 + hydrogen atom ([H]),81.8
C-O,hydroxyl radical ([OH]) + [CH2]c1ccc(O)o1,76.0
O-H,[O]c1ccc(CO)o1 + hydrogen atom ([H]),66.2

## C=Cc1ccc2ccc(Br)nc2c1

bond,radicals formed,bond dissociation enthalpy (kcal/mol)
C-C,vinyl radical ([CH]=C) + Brc1ccc2cc[c]cc2n1,116.7
C-H,C=Cc1[c]c2nc(Br)ccc2cc1 + hydrogen atom ([H]),115.5
C-H,C=Cc1ccc2c[c]c(Br)nc2c1 + hydrogen atom ([H]),114.5
C-H,C=Cc1c[c]c2ccc(Br)nc2c1 + hydrogen atom ([H]),113.0
C-H,C=Cc1ccc2[c]cc(Br)nc2c1 + hydrogen atom ([H]),112.8
C-H,C=Cc1[c]cc2ccc(Br)nc2c1 + hydrogen atom ([H]),112.5
C-H,[CH]=Cc1ccc2ccc(Br)nc2c1 + hydrogen atom ([H]),110.9
C-H,C=[C]c1ccc2ccc(Br)nc2c1 + hydrogen atom ([H]),102.6
C-Br,C=Cc1ccc2cc[c]nc2c1 + bromine atom ([Br]),77.2

## CSc1ncc(C(C)C(C)(C)C)o1

bond,radicals formed,bond dissociation enthalpy (kcal/mol)
C-H,CSc1n[c]c(C(C)C(C)(C)C)o1 + hydrogen atom ([H]),118.6
C-C,CSc1nc[c]o1 + C[CH]C(C)(C)C,112.4
C-H,[CH2]C(c1cnc(SC)o1)C(C)(C)C + hydrogen atom ([H]),102.1
C-H,[CH2]C(C)(C)C(C)c1cnc(SC)o1 + hydrogen atom ([H]),101.9
C-H,[CH2]Sc1ncc(C(C)C(C)(C)C)o1 + hydrogen atom ([H]),95.8
C-S,C[S] + CC(c1cn[c]o1)C(C)(C)C,93.7
C-C,CSc1ncc(C(C)[C](C)C)o1 + methyl radical ([CH3]),86.4
C-H,CSc1ncc([C](C)C(C)(C)C)o1 + hydrogen atom ([H]),85.4
C-C,CSc1ncc([CH]C(C)(C)C)o1 + methyl radical ([CH3]),76.3
C-C,C[CH]c1cnc(SC)o1 + tert-butyl radical (C[C](C)C),69.5
C-S,methyl radical ([CH3]) + CC(c1cnc([S])o1)C(C)(C)C,66.4

## CC(=O)Nc1ccc(C(C)(C)C)cc1C(C)(C)C

bond,radicals formed,bond dissociation enthalpy (kcal/mol)
C-H,CC(=O)Nc1[c]cc(C(C)(C)C)cc1C(C)(C)C + hydrogen atom ([H]),112.5
C-H,CC(=O)Nc1c[c]c(C(C)(C)C)cc1C(C)(C)C + hydrogen atom ([H]),112.0
C-H,CC(=O)Nc1ccc(C(C)(C)C)[c]c1C(C)(C)C + hydrogen atom ([H]),108.9
C-N,CC([NH])=O + CC(C)(C)c1[c]ccc(C(C)(C)C)c1,103.8
C-H,[CH2]C(C)(C)c1ccc(NC(C)=O)c(C(C)(C)C)c1 + hydrogen atom ([H]),102.4
C-C,CC(=O)Nc1cc[c]cc1C(C)(C)C + tert-butyl radical (C[C](C)C),98.9
C-H,[CH2]C(=O)Nc1ccc(C(C)(C)C)cc1C(C)(C)C + hydrogen atom ([H]),98.4
C-H,[CH2]C(C)(C)c1cc(C(C)(C)C)ccc1NC(C)=O + hydrogen atom ([H]),98.2
C-C,CC(=O)Nc1[c]cc(C(C)(C)C)cc1 + tert-butyl radical (C[C](C)C),93.6
N-H,CC(=O)[N]c1ccc(C(C)(C)C)cc1C(C)(C)C + hydrogen atom ([H]),91.4
C-C,methyl radical ([CH3]) + CC(C)(C)c1ccc(N[C]=O)c(C(C)(C)C)c1,87.7
C-N,acetyl radical (C[C]=O) + CC(C)(C)c1ccc([NH])c(C(C)(C)C)c1,78.4
C-C,C[C](C)c1ccc(NC(C)=O)c(C(C)(C)C)c1 + methyl radical ([CH3]),76.1
C-C,C[C](C)c1cc(C(C)(C)C)ccc1NC(C)=O + methyl radical ([CH3]),75.0

## CN(C)C1CCN(N)C1

bond,radicals formed,bond dissociation enthalpy (kcal/mol)
C-H,CN(C)C1[CH]CN(N)C1 + hydrogen atom ([H]),99.1
C-H,[CH2]N(C)C1CCN(N)C1 + hydrogen atom ([H]),93.1
C-H,CN(C)C1C[CH]N(N)C1 + hydrogen atom ([H]),92.6
C-H,CN(C)C1[CH]N(N)CC1 + hydrogen atom ([H]),92.6
C-H,CN(C)[C]1CCN(N)C1 + hydrogen atom ([H]),91.5
N-H,CN(C)C1CCN([NH])C1 + hydrogen atom ([H]),80.3
C-N,methyl radical ([CH3]) + C[N]C1CCN(N)C1,78.2
C-N,C[N]C + NN1C[CH]CC1,77.8
N-N,CN(C)C1CC[N]C1 + amino radical ([NH2]),60.7